Calculated positions (Å) and forces (kJ/mol/Å, ±0.9), distorted molecules. Atoms in the order of the SMILES, hydrogens last

**CN(C[Si](C)(C)C)[N+](=O)[O-]**

Energy above the relaxed shape: 311.6 kJ/mol

24
positions, forces
C 2.395 -0.918 -0.335 -402.7 -509.6 194.3
N 0.921 -1.444 -0.846 403.6 -112.7 293.0
C -0.023 -0.460 -1.143 14.8 34.7 -486.0
Si -0.710 0.643 0.104 36.0 302.3 160.0
C 0.603 2.067 0.377 -428.9 112.8 -555.7
C -2.279 1.446 -0.535 328.8 540.7 91.9
C -0.998 -0.180 1.771 332.7 -227.2 -314.5
N 0.478 -2.502 -0.018 -431.0 66.6 -357.5
O 1.254 -3.178 0.571 79.3 -49.2 102.1
O -0.791 -2.759 -0.257 300.9 25.9 154.1
H 2.493 -0.187 -0.987 108.2 363.6 -215.1
H 2.955 -1.806 -0.564 74.1 9.6 5.2
H 2.310 -0.795 0.759 34.1 58.7 -72.8
H -0.777 -0.984 -1.732 -57.6 0.7 37.8
H 0.483 0.049 -2.119 -94.5 -24.3 235.6
H 0.890 2.610 -0.686 -85.9 -121.7 250.3
H 1.433 1.743 0.745 502.7 -202.4 222.3
H 0.198 2.777 1.027 -62.6 129.3 86.1
H -2.138 1.961 -1.522 50.8 -10.3 75.5
H -2.721 2.284 0.138 56.9 -177.3 -88.6
H -2.892 0.759 -0.824 -427.3 -407.1 -88.5
H -0.015 -0.645 2.103 -88.9 1.1 -67.4
H -1.694 -0.955 1.613 -98.4 -77.9 47.5
H -1.110 0.459 2.521 -145.1 274.2 290.7

**CP(C)c1cccnc1F**

Energy above the relaxed shape: 335.8 kJ/mol

19
positions, forces
C -1.857 -1.628 0.263 -303.2 -15.4 -205.1
P -0.494 -1.235 -0.918 -292.9 -17.7 -180.5
C -1.439 0.018 -1.864 -50.4 170.7 -462.3
C 0.418 -0.182 0.097 328.9 -108.1 103.9
C 0.901 1.092 -0.291 -214.9 93.6 55.7
C 1.652 1.957 0.486 182.2 -335.7 208.3
C 2.304 1.253 1.558 -28.5 -336.2 59.1
N 2.107 -0.163 1.914 -159.1 148.3 -334.7
C 1.168 -0.945 1.047 317.1 968.7 217.8
F 0.926 -2.057 1.521 -90.0 -396.2 69.1
H -2.361 -0.821 0.774 28.6 90.3 -17.5
H -2.815 -2.194 -0.196 255.7 67.7 75.8
H -1.383 -2.139 1.013 62.7 -193.2 178.3
H -1.945 0.907 -1.420 26.2 -99.3 58.8
H -2.270 -0.504 -2.557 181.6 93.4 155.2
H -0.760 0.661 -2.711 -137.9 -208.9 196.0
H 0.289 1.530 -1.052 12.4 19.1 -68.6
H 1.973 2.957 0.344 -29.7 65.7 -62.9
H 3.105 1.677 2.200 -88.8 -6.9 -46.1

**CC(C)/C=C/C=C\C=C/Cl**

Energy above the relaxed shape: 25.7 kJ/mol

23
positions, forces
C 1.729 -2.648 0.675 8.0 -3.0 -0.4
C 1.569 -1.459 -0.270 -91.5 -42.2 -31.3
C 2.085 -1.814 -1.664 6.3 -2.6 2.5
C 0.081 -1.091 -0.367 346.1 470.7 218.9
C -0.325 0.176 0.017 -30.4 -190.5 -71.4
C -1.726 0.538 -0.074 6.8 11.7 4.1
C -2.276 1.726 0.258 -4.4 5.9 1.7
C -1.550 2.864 0.774 -2.8 -2.5 -0.9
C -2.083 4.047 1.102 3.6 1.9 1.3
Cl -3.761 4.417 0.955 -1.6 0.0 -0.1
H 1.137 -3.495 0.322 1.9 0.9 0.8
H 2.771 -2.966 0.724 0.3 -1.1 1.9
H 1.395 -2.401 1.682 0.0 0.3 -0.4
H 2.156 -0.621 0.117 -28.0 6.0 -1.5
H 1.507 -2.641 -2.082 2.0 0.6 -0.2
H 2.003 -0.968 -2.344 -0.4 0.2 0.4
H 3.129 -2.124 -1.622 1.7 -0.5 -1.8
H -0.568 -1.774 -0.707 -226.6 -234.4 -117.5
H 0.380 0.913 0.384 10.1 -21.8 -6.0
H -2.386 -0.234 -0.451 -0.4 0.5 0.6
H -3.344 1.850 0.133 0.2 0.8 0.1
H -0.481 2.781 0.921 0.7 0.0 0.0
H -1.498 4.868 1.487 -1.3 -1.2 -0.9